Bonds broken and formed (calculated, isolated molecules, 298.15 K, bond dissociation enthalpies in kcal/mol, from a machine-learned potential, ±0.6 kcal/mol):

CCNS(=O)(=O)c1cccc(C(C)C)c1 + C (methane) → CC (ethane) + CCNS(=O)(=O)c1cccc(CC)c1; broken C-C in CCNS(=O)(=O)c1cccc(C(C)C)c1 77.6, C-H in C (methane) 104.7; formed C-C in CC (ethane) 90.0, C-H in CCNS(=O)(=O)c1cccc(CC)c1 88.2; ΔH 182.3 - 178.2 = 4.1 kcal/mol

C=CS(=O)(=O)CCc1ccco1 + C (methane) → CCc1ccco1 (2-ethylfuran) + C=CS(C)(=O)=O; broken C-C in C=CS(=O)(=O)CCc1ccco1 78.5, C-H in C (methane) 104.7; formed C-C in CCc1ccco1 (2-ethylfuran) 74.6, C-H in C=CS(C)(=O)=O 104.3; ΔH 183.2 - 178.9 = 4.3 kcal/mol

CCOC1CCNCN1 + N (ammonia) → NC1CCNCN1 + CCO (ethanol); broken C-O in CCOC1CCNCN1 84.4, N-H in N (ammonia) 107.2; formed C-N in NC1CCNCN1 83.3, O-H in CCO (ethanol) 104.8; ΔH 191.6 - 188.1 = 3.5 kcal/mol